A distorted molecule, calculated forces (hartree/bohr, ±0.00018) and positions (bohr). Atoms in the order of the SMILES, hydrogens last

# C=C[C@H](CC)OC/C=C\SC

Energy above the relaxed shape: 0.3034 hartree

atom Fx Fy Fz x y z
C1 0.0691 0.0471 -0.0714 0.399 -4.030 1.863
C2 -0.0306 -0.0626 0.0590 2.179 -2.983 0.163
C3 -0.0508 -0.1158 0.0281 1.813 -0.683 -1.568
C4 -0.2145 0.0682 -0.0821 2.725 -1.520 -4.045
C5 -0.0896 0.0425 0.2565 1.006 -3.507 -5.325
O6 0.0899 0.1303 0.0676 3.406 0.939 -0.808
C7 -0.1205 -0.0245 -0.0614 2.838 2.359 1.512
C8 0.0237 -0.0022 -0.0016 0.435 4.141 0.827
C9 0.0028 0.1482 -0.2029 -1.781 4.073 2.193
S10 -0.0406 -0.1199 0.1635 -2.579 2.461 4.401
C11 0.0874 0.2030 0.0915 -6.047 1.986 4.333
H12 -0.0403 0.0100 0.0088 -1.352 -3.176 1.760
H13 0.0031 -0.0183 0.0145 0.860 -5.507 3.094
H14 -0.0084 0.0162 -0.0086 4.038 -3.964 0.260
H15 0.0089 0.0059 -0.0305 -0.214 -0.233 -1.092
H16 -0.0099 -0.0256 0.0411 2.634 0.189 -5.623
H17 0.1974 -0.0531 -0.0130 4.298 -1.952 -4.592
H18 0.0202 0.0195 0.0065 0.739 -5.409 -4.368
H19 0.0384 -0.0520 -0.2329 1.189 -4.039 -6.904
H20 0.0223 0.0015 -0.0145 -1.042 -2.916 -4.997
H21 0.0133 -0.0070 0.0032 2.155 1.185 3.049
H22 0.0704 0.0406 0.0186 4.231 3.564 1.828
H23 -0.0119 -0.0264 0.0367 0.791 5.536 -0.839
H24 0.0479 -0.0434 0.0341 -3.493 5.614 1.172
H25 0.0006 -0.0672 0.0079 -6.535 4.374 4.163
H26 -0.0555 -0.0831 -0.1766 -6.440 1.425 2.763
H27 -0.0227 -0.0318 0.0582 -6.788 1.356 5.947